Conformers, calculated (gas phase, atoms numbered as in the SMILES, hydrogens last, ±0.4 kJ/mol):

**COc1sccc1CS[C@@H]1CCC[C@@H]2CCNC[C@@H]21**

conformer	shape	ΔE (kJ/mol)
1	C1-O2-C3-S4 -27°; C6-C7-C8-S9 57°; C7-C8-S9-C10 53°; C8-S9-C10-C11 -177°	0.00
2	C1-O2-C3-S4 20°; C6-C7-C8-S9 -62°; C7-C8-S9-C10 -54°; C8-S9-C10-C11 -67°	3.77
3	C1-O2-C3-S4 -3°; C6-C7-C8-S9 71°; C7-C8-S9-C10 58°; C8-S9-C10-C11 -96°	7.60
4	C1-O2-C3-S4 -7°; C6-C7-C8-S9 100°; C7-C8-S9-C10 -59°; C8-S9-C10-C11 -70°	10.45
5	C1-O2-C3-S4 -12°; C6-C7-C8-S9 72°; C7-C8-S9-C10 -175°; C8-S9-C10-C11 -70°	15.15

**COc1sccc1CS[C@@H]1CCC[C@H]2CCNC[C@H]21**

conformer	shape	ΔE (kJ/mol)
1	C1-O2-C3-S4 -10°; C6-C7-C8-S9 100°; C7-C8-S9-C10 -56°; C8-S9-C10-C11 -69°; S9 on C10 axial; C15 on C14 equatorial; C18 on C19 axial; C13 on C14 axial; C10 on C19 equatorial	0.00
2	C1-O2-C3-S4 -2°; C6-C7-C8-S9 -69°; C7-C8-S9-C10 -62°; C8-S9-C10-C11 -86°	9.51
3	C1-O2-C3-S4 -9°; C6-C7-C8-S9 -69°; C7-C8-S9-C10 -56°; C8-S9-C10-C11 -74°	9.90
4	C1-O2-C3-S4 145°; C6-C7-C8-S9 108°; C7-C8-S9-C10 174°; C8-S9-C10-C11 -165°; S9 on C10 axial; C15 on C14 equatorial; C18 on C19 axial; C13 on C14 axial; C10 on C19 equatorial	13.28
5	C1-O2-C3-S4 -4°; C6-C7-C8-S9 -61°; C7-C8-S9-C10 -66°; C8-S9-C10-C11 78°	16.74